Calculated conformers (gas phase, atoms numbered as in the SMILES, hydrogens last, from a machine-learned potential, ±0.1 kcal/mol):

COC(=O)c1occc1C(=O)O:

| conformer | shape | energy above the lowest (kcal/mol) |
| --- | --- | --- |
| 1 | C1-O2-C3-O4 0°; O2-C3-C5-O6 0°; C8-C9-C10-O11 0°; C9-C10-O12-H18 0°; hydrogen bond O12-H···O4 1.68 Å | 0.00 |
| 2 | C1-O2-C3-O4 1°; O2-C3-C5-O6 -180°; C8-C9-C10-O11 0°; C9-C10-O12-H18 0° | 4.29 |
| 3 | C1-O2-C3-O4 6°; O2-C3-C5-O6 -149°; C8-C9-C10-O11 -156°; C9-C10-O12-H18 -178° | 5.58 |
| 4 | C1-O2-C3-O4 -1°; O2-C3-C5-O6 -23°; C8-C9-C10-O11 -26°; C9-C10-O12-H18 179° | 5.59 |

C[Si](C)(C)c1cccc(N)c1:

| conformer | shape | energy above the lowest (kcal/mol) |
| --- | --- | --- |
| 1 | C1-Si2-C5-C6 -178°; C8-C9-N10-H24 27° | 0.00 |
| 2 | C1-Si2-C5-C6 -123°; C8-C9-N10-H24 27° | 0.03 |